Calculated positions (bohr), relaxed positions (bohr), forces (hartree/bohr, ±0.00018) and work on the way back, half of force times distance (hartree), distorted molecules. Atoms in the order of the SMILES, hydrogens last

## C/C(=N/O)S(C)(=O)=O

{"atoms": ["C", "C", "N", "O", "S", "C", "O", "O", "H", "H", "H", "H", "H", "H", "H"],
 "positions": [[-0.264, -4.007, 0.165], [-0.46, -1.372, -0.599], [-2.228, -0.946, -2.004], [-2.475, 1.761, -2.767], [2.001, 0.856, 0.229], [0.523, 3.283, 1.762], [3.272, 1.669, -1.987], [3.427, -0.572, 2.084], [-0.188, -4.105, 2.26], [-1.754, -5.03, -0.741], [1.651, -4.662, -0.446], [-3.764, 1.845, -3.735], [-0.685, 4.358, 0.418], [2.104, 4.515, 2.486], [-0.674, 2.587, 3.305]],
 "relaxed_positions": [[-0.193, -4.031, 0.162], [-0.489, -1.361, -0.698], [-2.379, -0.78, -2.079], [-2.429, 1.753, -2.788], [1.997, 0.787, 0.215], [0.456, 3.322, 1.73], [3.215, 1.686, -2.02], [3.415, -0.546, 2.102], [-0.244, -4.136, 2.214], [-1.707, -5.157, -0.642], [1.628, -4.774, -0.441], [-3.898, 1.826, -3.85], [-0.713, 4.317, 0.376], [1.981, 4.514, 2.424], [-0.64, 2.582, 3.301]],
 "forces": [[0.0477, -0.012, 0.0239], [0.0473, 0.0123, 0.0259], [-0.0851, 0.0597, -0.0671], [0.1421, -0.032, 0.1098], [0.0222, -0.0487, 0.0186], [-0.0115, 0.0424, 0.0062], [-0.0023, 0.0089, -0.0094], [-0.0079, 0.0134, -0.0067], [-0.007, -0.0049, -0.0132], [-0.0058, -0.0091, 0.0018], [-0.0168, -0.0018, 0.0034], [-0.1258, -0.0056, -0.0928], [0.0119, -0.0084, 0.0086], [-0.0174, -0.0136, -0.0057], [0.0084, -0.0008, -0.0034]],
 "work": [[0.0018], [-0.0019], [0.0139], [0.0022], [0.0015], [0.0011], [0.0003], [0.0002], [0.0006], [0.0005], [0.0003], [0.0138], [-0.0002], [0.0013], [0.0002]]}

Sum of the work: 0.0356 hartree. Energy above the relaxed shape: 0.0340 hartree

## C#CC/C=C\C=N\C(F)F

{"atoms": ["C", "C", "C", "C", "C", "C", "N", "C", "F", "F", "H", "H", "H", "H", "H", "H", "H"],
 "positions": [[-2.621, -6.928, -1.594], [-1.022, -5.312, -1.477], [0.907, -3.34, -1.269], [1.162, -2.435, 1.412], [0.92, -0.059, 2.248], [0.325, 2.119, 0.682], [0.186, 4.308, 1.691], [-0.418, 6.395, 0.12], [-0.415, 5.868, -2.404], [1.693, 8.569, 0.543], [-4.032, -8.348, -1.715], [0.457, -1.805, -2.559], [2.716, -4.121, -1.885], [1.589, -3.899, 2.777], [1.175, 0.345, 4.234], [0.0, 1.849, -1.33], [-2.267, 7.158, 0.598]],
 "relaxed_positions": [[-2.621, -6.928, -1.594], [-1.022, -5.312, -1.477], [0.907, -3.34, -1.269], [1.162, -2.435, 1.412], [0.92, -0.059, 2.248], [0.325, 2.119, 0.682], [0.186, 4.308, 1.691], [-0.418, 6.395, 0.12], [-0.415, 5.868, -2.404], [1.341, 8.207, 0.473], [-4.032, -8.348, -1.715], [0.457, -1.805, -2.559], [2.716, -4.121, -1.885], [1.589, -3.899, 2.777], [1.175, 0.345, 4.234], [0.0, 1.849, -1.33], [-2.267, 7.158, 0.598]],
 "forces": [[0.0002, 0.0003, 0.0], [-0.0004, -0.0002, 0.0001], [0.0001, 0.0, -0.0001], [0.0, -0.0008, -0.0009], [-0.0011, 0.0018, 0.0004], [0.0013, -0.0019, -0.0023], [0.0049, 0.0206, -0.0027], [0.0401, 0.0218, -0.0001], [0.0074, 0.0118, 0.0161], [-0.0627, -0.0646, -0.0129], [0.0, -0.0001, 0.0], [-0.0001, 0.0001, -0.0001], [0.0, 0.0001, 0.0002], [0.0001, 0.0001, 0.0], [0.0001, 0.0001, 0.0004], [0.0004, -0.0002, 0.0], [0.0096, 0.0109, 0.0021]],
 "work": [[0.0], [0.0], [0.0], [0.0], [0.0], [0.0], [0.0], [0.0], [0.0], [0.0232], [0.0], [0.0], [0.0], [0.0], [0.0], [0.0], [0.0]]}

Sum of the work: 0.0232 hartree. Energy above the relaxed shape: 0.0305 hartree

## COC(=O)/C(CS)=N/O

{"atoms": ["C", "O", "C", "O", "C", "C", "S", "N", "O", "H", "H", "H", "H", "H", "H", "H"],
 "positions": [[-5.014, -0.335, 2.749], [-2.413, -0.551, 2.558], [-1.597, 0.479, 0.128], [-3.001, 1.34, -1.449], [1.2, 0.388, -0.261], [2.192, 1.068, -2.809], [2.713, -1.731, -4.736], [2.548, -0.291, 1.631], [5.103, -0.328, 0.999], [-5.649, 1.618, 2.706], [-6.007, -1.402, 1.304], [-5.312, -1.156, 4.599], [0.781, 2.171, -3.811], [3.937, 2.132, -2.648], [4.571, -2.672, -3.304], [5.879, -0.825, 2.563]],
 "relaxed_positions": [[-5.014, -0.335, 2.749], [-2.339, -0.457, 2.337], [-1.597, 0.479, 0.128], [-3.001, 1.34, -1.449], [1.2, 0.388, -0.261], [2.192, 1.068, -2.809], [2.713, -1.731, -4.736], [2.548, -0.291, 1.631], [5.103, -0.328, 0.999], [-5.649, 1.618, 2.706], [-6.007, -1.402, 1.304], [-5.312, -1.156, 4.599], [0.781, 2.171, -3.811], [3.937, 2.132, -2.648], [4.571, -2.672, -3.304], [5.879, -0.825, 2.563]],
 "forces": [[-0.022, -0.0051, 0.0174], [0.0459, 0.0294, -0.0752], [-0.0106, -0.0144, 0.0344], [0.0053, -0.0093, 0.0186], [-0.0039, -0.0016, 0.0039], [-0.0008, -0.0001, -0.0005], [-0.0001, 0.0, -0.0001], [0.0012, -0.0004, 0.0008], [-0.0018, 0.0, 0.0003], [-0.0002, 0.0013, -0.0002], [-0.0003, -0.0008, -0.0012], [-0.0132, 0.0006, 0.0019], [0.0005, 0.0002, -0.0002], [0.0, 0.0002, 0.0002], [-0.0001, 0.0, 0.0], [-0.0001, 0.0001, -0.0002]],
 "work": [[0.0], [0.0114], [0.0], [0.0], [0.0], [0.0], [0.0], [0.0], [0.0], [0.0], [0.0], [0.0], [0.0], [0.0], [0.0], [0.0]]}

Sum of the work: 0.0114 hartree. Energy above the relaxed shape: 0.0128 hartree

## N=C(CN)Cc1ccc(Cl)cc1

{"atoms": ["N", "C", "C", "N", "C", "C", "C", "C", "C", "Cl", "C", "C", "H", "H", "H", "H", "H", "H", "H", "H", "H", "H", "H"],
 "positions": [[-1.429, 0.345, -5.053], [0.298, -0.275, -3.471], [1.033, -2.991, -2.952], [-0.663, -4.7, -4.089], [1.639, 1.728, -2.024], [0.568, 1.859, 0.643], [-1.938, 2.269, 1.201], [-2.878, 2.331, 3.604], [-1.235, 1.954, 5.538], [-2.526, 2.0, 8.713], [1.194, 1.394, 5.219], [2.191, 1.317, 2.752], [-2.093, -1.21, -5.927], [2.981, -3.236, -3.753], [1.221, -3.252, -0.91], [-2.185, -5.081, -3.087], [0.212, -6.462, -4.365], [3.679, 1.324, -1.943], [1.263, 3.541, -2.918], [-3.15, 2.63, -0.455], [-4.85, 2.719, 3.958], [2.451, 0.961, 6.829], [4.155, 0.924, 2.407]],
 "relaxed_positions": [[-1.377, 0.368, -5.104], [0.302, -0.27, -3.51], [1.079, -2.971, -2.97], [-0.632, -4.769, -4.146], [1.617, 1.723, -1.959], [0.612, 1.777, 0.713], [-1.941, 2.281, 1.143], [-2.912, 2.335, 3.58], [-1.31, 1.874, 5.61], [-2.507, 1.948, 8.654], [1.23, 1.36, 5.233], [2.173, 1.315, 2.779], [-2.063, -1.236, -5.935], [2.97, -3.243, -3.753], [1.26, -3.187, -0.918], [-2.194, -5.013, -3.076], [0.198, -6.477, -4.329], [3.647, 1.354, -1.912], [1.305, 3.538, -2.876], [-3.174, 2.628, -0.452], [-4.886, 2.733, 3.917], [2.449, 1.008, 6.833], [4.158, 0.925, 2.478]],
 "forces": [[0.0155, 0.0119, 0.0105], [-0.016, -0.0029, -0.0182], [0.0288, 0.0167, 0.0085], [0.0194, -0.0508, -0.0352], [-0.0066, 0.0061, 0.0147], [0.0451, -0.0206, 0.0342], [-0.0146, 0.0107, -0.0468], [-0.0203, 0.008, -0.0043], [-0.0467, 0.0008, 0.0552], [0.011, 0.0004, -0.0224], [0.0711, -0.0158, -0.0064], [-0.0283, 0.012, -0.0147], [-0.0052, -0.0116, -0.0009], [-0.0157, -0.0005, 0.0057], [0.0022, 0.003, 0.0025], [-0.0184, 0.0017, 0.0159], [-0.0134, 0.0279, 0.002], [-0.0068, 0.004, 0.0001], [0.0048, -0.0008, -0.0047], [0.0005, -0.0027, 0.0125], [0.0009, -0.0006, 0.0001], [-0.0112, 0.0048, -0.0107], [0.0039, -0.0018, 0.0024]],
 "work": [[0.0003], [0.0003], [0.0008], [0.0031], [0.0005], [0.003], [0.0014], [0.0004], [0.0037], [0.0008], [0.0015], [0.0], [0.0001], [0.0001], [0.0001], [0.0002], [-0.0001], [0.0002], [0.0], [0.0], [0.0], [0.0001], [0.0001]]}

Sum of the work: 0.0166 hartree. Energy above the relaxed shape: 0.0168 hartree

## O=C(O)C(=O)/C=C\[C@H](O)c1ccc(Cl)cc1

{"atoms": ["O", "C", "O", "C", "O", "C", "C", "C", "O", "C", "C", "C", "C", "Cl", "C", "C", "H", "H", "H", "H", "H", "H", "H", "H", "H"],
 "positions": [[8.913, -0.611, -1.715], [7.563, -1.608, 0.031], [8.452, -2.812, 2.024], [4.65, -1.509, -0.191], [3.6, -2.486, 1.535], [3.619, -0.4, -2.574], [1.184, -0.526, -3.173], [-1.098, -1.791, -1.747], [-2.643, -3.027, -3.621], [-2.464, 0.127, -0.202], [-2.088, 0.13, 2.362], [-3.111, 1.91, 3.947], [-4.791, 3.644, 2.801], [-6.269, 5.861, 4.649], [-5.092, 3.681, 0.228], [-3.981, 1.759, -1.203], [6.945, -3.178, 2.968], [4.912, 0.473, -3.786], [0.541, 0.289, -4.921], [-0.137, -3.425, -0.49], [-4.091, -3.696, -2.76], [-0.728, -1.39, 3.43], [-2.836, 1.978, 6.042], [-6.364, 5.071, -0.608], [-4.42, 1.789, -3.317]],
 "relaxed_positions": [[8.879, -0.678, -1.687], [7.551, -1.581, -0.091], [8.405, -2.681, 2.0], [4.645, -1.585, -0.245], [3.499, -2.505, 1.534], [3.544, -0.479, -2.517], [1.095, -0.641, -3.159], [-1.01, -1.89, -1.734], [-2.63, -2.882, -3.636], [-2.343, 0.047, -0.1], [-1.963, 0.095, 2.504], [-3.169, 1.891, 3.996], [-4.755, 3.641, 2.86], [-6.268, 5.877, 4.704], [-5.164, 3.623, 0.265], [-3.948, 1.822, -1.204], [6.921, -3.212, 2.943], [4.862, 0.467, -3.755], [0.494, 0.221, -4.917], [-0.273, -3.388, -0.532], [-4.081, -3.598, -2.814], [-0.716, -1.273, 3.367], [-2.892, 1.932, 6.017], [-6.413, 5.0, -0.576], [-4.27, 1.775, -3.222]],
 "forces": [[-0.0462, -0.0412, 0.0723], [0.0511, 0.0486, -0.0877], [0.0014, 0.0099, -0.0105], [0.0411, 0.0121, -0.0372], [-0.0375, -0.0157, 0.0344], [-0.0102, -0.017, 0.0389], [-0.0447, -0.0147, 0.0029], [0.0528, -0.0509, 0.0041], [0.0112, 0.0166, 0.0039], [0.0539, -0.0737, 0.0233], [0.0548, -0.0427, 0.0725], [-0.0223, 0.0127, 0.0109], [0.0194, 0.0002, 0.0121], [-0.0035, 0.0049, 0.0036], [-0.0194, 0.0001, -0.0029], [-0.0666, 0.0793, -0.0819], [-0.0082, -0.0083, 0.0111], [0.0181, 0.0109, -0.0133], [0.0015, 0.0037, -0.0072], [-0.0271, 0.0409, -0.0211], [0.0, 0.0002, 0.001], [-0.0346, 0.0377, -0.0372], [-0.001, -0.004, -0.0249], [0.0057, -0.0055, 0.0008], [0.0102, -0.0038, 0.0321]],
 "work": [[0.0032], [0.0057], [0.0007], [0.0004], [0.002], [0.0022], [0.0029], [0.0049], [0.0012], [0.0074], [0.0093], [0.0008], [0.0007], [0.0001], [0.0006], [0.0014], [0.0001], [-0.0007], [-0.0002], [0.003], [0.0], [0.0032], [0.0004], [0.0001], [0.0023]]}

Sum of the work: 0.0519 hartree. Energy above the relaxed shape: 0.0535 hartree